# Effects of one substituent (calculated, gas phase, 298.15 K, ±0.5 kcal/mol)

## Bond dissociation enthalpy

| substituent | molecule | product | bond dissociation enthalpy (kcal/mol) |
| --- | --- | --- | --- |
| trifluoromethyl | CC(=O)C(N)C(=O)NCC(F)(F)F | CC(=O)[C](N)C(=O)NCC(F)(F)F + [H] | 72.8 |
| H | CNC(=O)C(N)C(C)=O | CNC(=O)[C](N)C(C)=O + [H] | 78.2 |
| carboxy | CC(=O)C(N)C(=O)NCC(=O)O | CC(=O)[C](N)C(=O)NCC(=O)O + [H] | 78.3 |
| tert-butyl | CC(=O)C(N)C(=O)NCC(C)(C)C | CC(=O)[C](N)C(=O)NCC(C)(C)C + [H] | 72.8 |
| acetamido | CC(=O)NCNC(=O)C(N)C(C)=O | CC(=O)NCNC(=O)[C](N)C(C)=O + [H] | 73.1 |
| vinyl | C=CCNC(=O)C(N)C(C)=O | C=CCNC(=O)[C](N)C(C)=O + [H] | 78.2 |
| formyl | CC(=O)C(N)C(=O)NCC=O | CC(=O)[C](N)C(=O)NCC=O + [H] | 77.2 |
| mercapto | CC(=O)C(N)C(=O)NCS | CC(=O)[C](N)C(=O)NCS + [H] | 72.6 |

| substituent | molecule | product | bond dissociation enthalpy (kcal/mol) |
| --- | --- | --- | --- |
| isopropyl | C#CCCCCCC(C)C | C#C[CH]CCCCC(C)C + [H] | 89.4 |
| tert-butyl | C#CCCCCCC(C)(C)C | C#C[CH]CCCCC(C)(C)C + [H] | 89.1 |
| methylsulfonyl | C#CCCCCCS(C)(=O)=O | C#C[CH]CCCCS(C)(=O)=O + [H] | 89.5 |
| hydroxy | C#CCCCCCO | C#C[CH]CCCCO + [H] | 89.1 |
| fluoro | C#CCCCCCF | C#C[CH]CCCCF + [H] | 88.8 |
| formyl | C#CCCCCCC=O | C#C[CH]CCCCC=O + [H] | 89.5 |
| acetoxy | C#CCCCCCOC(C)=O | C#C[CH]CCCCOC(C)=O + [H] | 88.9 |
| bromo | C#CCCCCCBr | C#C[CH]CCCCBr + [H] | 88.4 |

## Proton affinity

| substituent | molecule | product | proton affinity (kcal/mol) |
| --- | --- | --- | --- |
| methoxy | COCC(N)CCO | COCC([NH3+])CCO | 233.1 |
| cyclopropyl | NC(CCO)CC1CC1 | [NH3+]C(CCO)CC1CC1 | 231.7 |
| ethynyl | C#CCC(N)CCO | C#CCC([NH3+])CCO | 230.0 |
| H | CC(N)CCO | CC([NH3+])CCO | 229.1 |
| hydroxy | NC(CO)CCO | [NH3+]C(CO)CCO | 231.7 |
| chloro | NC(CCl)CCO | [NH3+]C(CCl)CCO | 225.5 |
| bromo | NC(CBr)CCO | [NH3+]C(CBr)CCO | 226.8 |
| nitro | NC(CCO)C[N+](=O)[O-] | [NH3+]C(CCO)C[N+](=O)[O-] | 225.1 |